Electron affinities of radicals (calculated, isolated molecules, 298.15 K, ±0.5 kcal/mol)

radical: anion; electron affinity (kcal/mol)
N[CH]C(=O)NCC(F)(F)F: N[CH-]C(=O)NCC(F)(F)F; 31.1
N[CH]C(=O)CCC(N)=O: N[CH-]C(=O)CCC(N)=O; 42.3
NCC(=O)C[CH]C(N)=O: NCC(=O)C[CH-]C(N)=O; 47.4
[CH2]C(=O)OC(C=C)C(F)F: C=CC(OC([CH2-])=O)C(F)F; 50.1
CC(C)C1[CH]C(=O)N(S(C)(=O)=O)CC1: CC(C)C1[CH-]C(=O)N(S(C)(=O)=O)CC1; 51.2
[CH2]S(=O)(=O)N1CCC(C(C)C)CC1=O: [CH2-]S(=O)(=O)N1CCC(C(C)C)CC1=O; 57.2
COCOC(=O)OC[S]: COCOC(=O)OC[S-]; 57.9
NCC(=O)[CH]CC(N)=O: NCC(=O)[CH-]CC(N)=O; 60.1
[NH]C(=O)CCC(=O)CN: [NH-]C(=O)CCC(=O)CN; 74.4
NCC(=O)[N]CC(F)(F)F: NCC(=O)[N-]CC(F)(F)F; 78.0